## Calculated conformers (gas phase, atoms numbered as in the SMILES, hydrogens last, machine-learned potential, ±0.1 kcal/mol)

### C=C[C@]1(F)C[C@@H](F)Sc2c(N)ncc(F)c21

conformer: shape | relative energy (kcal/mol)
1: C1-C2-C3-F4 8°; C9-C10-N11-H23 167° | 0.00
2: C1-C2-C3-F4 -136°; C9-C10-N11-H23 -35° | 0.68
3: C1-C2-C3-F4 -166°; C9-C10-N11-H23 168° | 0.70
4: C1-C2-C3-F4 7°; C9-C10-N11-H23 -168° | 1.14
5: C1-C2-C3-F4 -1°; C9-C10-N11-H23 -36° | 1.67

### C=C[C@]1(F)CC[C@]2(C#N)[C@H](O)CCN[C@@H]2[C@H]1N(C)C

1: C1-C2-C3-F4 5°; C7-C10-O11-H28 -178°; C15-C16-N17-C18 -149°; C2 on C3 equatorial; F4 on C3 axial; C8 on C7 equatorial; C10 on C7 axial; N14 on C15 equatorial; N17 on C16 equatorial; C6 on C7 equatorial; C8 on C7 axial; O11 on C10 axial; C16 on C15 axial | 0.00
2: C1-C2-C3-F4 7°; C7-C10-O11-H28 -62°; C15-C16-N17-C18 -150°; hydrogen bond O11-H···N14 2.00 Å | 1.67
3: C1-C2-C3-F4 131°; C7-C10-O11-H28 91°; C15-C16-N17-C18 41°; C2 on C3 equatorial; F4 on C3 axial; C8 on C7 equatorial; C10 on C7 axial; N14 on C15 equatorial; N17 on C16 equatorial; C6 on C7 equatorial; C8 on C7 axial; O11 on C10 axial; C16 on C15 axial | 1.87
4: C1-C2-C3-F4 5°; C7-C10-O11-H28 -75°; C15-C16-N17-C18 -144°; hydrogen bond O11-H···N14 2.08 Å | 2.35

### C=C[C@]1(F)CC[C@]2(C#N)[C@H](O)CCN[C@@H]2[C@@H]1N(C)C

1: C1-C2-C3-F4 9°; C7-C10-O11-H28 67°; C15-C16-N17-C18 59°; C2 on C3 axial; F4 on C3 equatorial; C8 on C7 axial; C10 on C7 equatorial; N14 on C15 axial; N17 on C16 equatorial; C6 on C7 axial; C8 on C7 equatorial; O11 on C10 equatorial; C16 on C15 equatorial | 0.00
2: C1-C2-C3-F4 9°; C7-C10-O11-H28 166°; C15-C16-N17-C18 59°; C2 on C3 axial; F4 on C3 equatorial; C8 on C7 axial; C10 on C7 equatorial; N14 on C15 axial; N17 on C16 equatorial; C6 on C7 axial; C8 on C7 equatorial; O11 on C10 equatorial; C16 on C15 equatorial | 1.65
3: C1-C2-C3-F4 94°; C7-C10-O11-H28 67°; C15-C16-N17-C18 179°; C2 on C3 axial; F4 on C3 equatorial; C8 on C7 axial; C10 on C7 equatorial; N14 on C15 axial; N17 on C16 equatorial; C6 on C7 axial; C8 on C7 equatorial; O11 on C10 equatorial; C16 on C15 equatorial | 1.98
4: C1-C2-C3-F4 94°; C7-C10-O11-H28 169°; C15-C16-N17-C18 58°; C2 on C3 axial; F4 on C3 equatorial; C8 on C7 axial; C10 on C7 equatorial; N14 on C15 axial; N17 on C16 equatorial; C6 on C7 axial; C8 on C7 equatorial; O11 on C10 equatorial; C16 on C15 equatorial | 3.62
5: C1-C2-C3-F4 -124°; C7-C10-O11-H28 67°; C15-C16-N17-C18 61°; C2 on C3 axial; F4 on C3 equatorial; C8 on C7 axial; C10 on C7 equatorial; N14 on C15 axial; N17 on C16 equatorial; C6 on C7 axial; C8 on C7 equatorial; O11 on C10 equatorial; C16 on C15 equatorial | 4.43

### C=C[C@]1(F)CC[C@]2(C#N)[C@@H](O)CCN[C@H]2[C@@H]1N(C)C

1: C1-C2-C3-F4 11°; C7-C10-O11-H28 70°; C15-C16-N17-C18 -65°; C2 on C3 axial; F4 on C3 equatorial; C8 on C7 axial; C10 on C7 equatorial; N14 on C15 equatorial; N17 on C16 equatorial; C6 on C7 equatorial; C8 on C7 axial; O11 on C10 equatorial; C16 on C15 equatorial | 0.00
2: C1-C2-C3-F4 11°; C7-C10-O11-H28 165°; C15-C16-N17-C18 -65°; C2 on C3 axial; F4 on C3 equatorial; C8 on C7 axial; C10 on C7 equatorial; N14 on C15 equatorial; N17 on C16 equatorial; C6 on C7 equatorial; C8 on C7 axial; O11 on C10 equatorial; C16 on C15 equatorial | 1.86
3: C1-C2-C3-F4 -3°; C7-C10-O11-H28 165°; C15-C16-N17-C18 97°; C2 on C3 axial; F4 on C3 equatorial; C8 on C7 axial; C10 on C7 equatorial; N14 on C15 equatorial; N17 on C16 equatorial; C6 on C7 equatorial; C8 on C7 axial; O11 on C10 equatorial; C16 on C15 equatorial | 3.16
4: C1-C2-C3-F4 122°; C7-C10-O11-H28 70°; C15-C16-N17-C18 -34°; C2 on C3 axial; F4 on C3 equatorial; C8 on C7 axial; C10 on C7 equatorial; N14 on C15 equatorial; N17 on C16 equatorial; C6 on C7 equatorial; C8 on C7 axial; O11 on C10 equatorial; C16 on C15 equatorial | 3.19
5: C1-C2-C3-F4 8°; C7-C10-O11-H28 162°; C15-C16-N17-C18 -54°; C2 on C3 axial; F4 on C3 equatorial; C8 on C7 axial; C10 on C7 equatorial; N14 on C15 equatorial; N17 on C16 equatorial; C6 on C7 equatorial; C8 on C7 axial; O11 on C10 equatorial; C16 on C15 equatorial | 4.29